# Computed conformers (gas phase, atoms numbered as in the SMILES, hydrogens last, from a machine-learned potential, ±0.1 kcal/mol)

## CC#CCOCBr

conformer,shape,ΔE (kcal/mol)
1,C3-C4-O5-C6 -59°; C4-O5-C6-Br7 -69°,0.00
2,C3-C4-O5-C6 174°; C4-O5-C6-Br7 71°,1.57
3,C3-C4-O5-C6 65°; C4-O5-C6-Br7 176°,5.05
4,C3-C4-O5-C6 -65°; C4-O5-C6-Br7 -177°,5.05
5,C3-C4-O5-C6 179°; C4-O5-C6-Br7 179°,6.57

## CC(=O)Cc1ccc(S(C)(=O)=O)[nH]1

conformer,shape,ΔE (kcal/mol)
1,C1-C2-C4-C5 -153°; C2-C4-C5-C6 147°; C7-C8-S9-C10 -85°; hydrogen bond N13-H···O3 2.18 Å,0.00
2,C1-C2-C4-C5 -145°; C2-C4-C5-C6 141°; C7-C8-S9-C10 87°; hydrogen bond N13-H···O3 2.15 Å,0.17

## CC(C)(C)[C@@H]1CCC[C@@H](C2CC2)N1

conformer,shape,ΔE (kcal/mol)
1,C1-C2-C5-C6 57°; C8-C9-C10-C11 -87°; C2 on C5 equatorial; C10 on C9 axial,0.00
2,C1-C2-C5-C6 58°; C8-C9-C10-C11 5°; C2 on C5 equatorial; C10 on C9 axial,3.31
3,C1-C2-C5-C6 55°; C8-C9-C10-C11 -89°,4.21

## CC(C)(C)[C@@H]1CCC[C@H](C2CC2)N1

conformer,shape,ΔE (kcal/mol)
1,C1-C2-C5-C6 -62°; C8-C9-C10-C11 157°; C2 on C5 equatorial; C10 on C9 equatorial,0.00
2,C1-C2-C5-C6 60°; C8-C9-C10-C11 -150°; C2 on C5 equatorial; C10 on C9 equatorial,1.57
3,C1-C2-C5-C6 -171°; C8-C9-C10-C11 155°; C2 on C5 equatorial; C10 on C9 equatorial,2.06
4,C1-C2-C5-C6 -52°; C8-C9-C10-C11 -167°; C2 on C5 equatorial; C10 on C9 equatorial,2.30
5,C1-C2-C5-C6 179°; C8-C9-C10-C11 -45°; C2 on C5 equatorial; C10 on C9 equatorial,2.65

## C[C@@H]1CCC[C@@H](C=O)SN1

conformer,shape,ΔE (kcal/mol)
1,C5-C6-C7-O8 -133°,0.00
2,C5-C6-C7-O8 10°,0.04
3,C5-C6-C7-O8 -115°,0.92
4,C5-C6-C7-O8 -110°,1.56
5,C5-C6-C7-O8 -101°,2.79

## C(=N/[C@@H]1CCCc2scnc21)/c1cc[nH]c1

conformer,shape,ΔE (kcal/mol)
1,C1-N2-C3-C4 -136°; N2-C1-C12-C13 149°,0.00
2,C1-N2-C3-C4 -136°; N2-C1-C12-C13 -28°,1.02
3,C1-N2-C3-C4 -136°; N2-C1-C12-C13 -33°,2.20
4,C1-N2-C3-C4 -94°; N2-C1-C12-C13 19°,2.60